A distorted molecule, computed positions (Å) and forces (kJ/mol/Å, ±0.9). Atoms in the order of the SMILES, hydrogens last

# COC(=O)C[C@@H](C)P(C)(C)=O

Energy above the relaxed shape: 127.2 kJ/mol

C1: at (-0.882, -0.780, 4.332); force (-51.5, 75.0, 75.1)
O2: at (-0.851, -0.012, 3.182); force (-34.0, 133.0, -300.5)
C3: at (-0.188, -0.590, 2.079); force (-233.3, 678.3, 125.3)
O4: at (0.351, -1.576, 2.219); force (294.0, -607.1, -12.6)
C5: at (-0.079, 0.406, 0.902); force (-193.0, 118.3, 181.6)
C6: at (0.395, -0.273, -0.323); force (-303.6, 5.6, -211.4)
C7: at (-0.681, -1.308, -0.856); force (66.7, 165.9, 374.1)
P8: at (0.841, 0.963, -1.565); force (105.3, 10.0, 94.6)
C9: at (1.694, 0.053, -2.858); force (-47.0, -35.5, -87.7)
C10: at (-0.611, 1.654, -2.287); force (69.5, -128.9, -216.6)
O11: at (1.662, 1.991, -0.903); force (52.7, 53.2, 1.2)
H12: at (0.145, -0.903, 4.612); force (28.9, -63.5, 78.4)
H13: at (-1.408, -1.682, 4.114); force (-2.3, -92.4, 25.8)
H14: at (-1.471, -0.189, 5.070); force (63.5, -47.8, -40.8)
H15: at (-1.149, 0.864, 0.817); force (180.7, -62.3, -13.9)
H16: at (0.610, 1.250, 1.199); force (-68.4, -89.7, -12.5)
H17: at (1.267, -0.793, -0.137); force (192.0, -108.8, 49.0)
H18: at (-0.340, -1.759, -1.676); force (145.9, -196.3, -308.0)
H19: at (-1.588, -0.828, -1.144); force (-83.2, 32.8, 35.4)
H20: at (-0.762, -2.045, -0.039); force (-55.5, 20.5, -55.5)
H21: at (2.634, -0.424, -2.472); force (-105.8, 30.9, -44.2)
H22: at (1.923, 0.783, -3.647); force (30.1, -8.9, 30.4)
H23: at (0.962, -0.636, -3.370); force (95.4, 16.7, 70.3)
H24: at (-1.208, 2.143, -1.621); force (-148.3, 103.4, 203.8)
H25: at (-1.165, 0.868, -2.783); force (-37.1, -12.0, -15.5)
H26: at (-0.354, 2.391, -3.034); force (38.4, 9.4, -25.9)